# Calculated bond lengths and angles of COCCCCCC(=O)O (gas phase, atoms numbered as in the SMILES, hydrogens last)

bond    length (Å)
C1-O2   1.407
O2-C3   1.412
C3-C4   1.514
C4-C5   1.525
C5-C6   1.523
C6-C7   1.520
C7-C8   1.504
C8=O9   1.203
C8-O10  1.351

angle      value (degrees)
C1-O2-C3   111.5
O2-C3-C4   108.9
C3-C4-C5   113.9
C4-C5-C6   113.5
C5-C6-C7   112.2
C6-C7-C8   112.9
C7-C8-O9   126.1
C7-C8-O10  111.6
O9-C8-O10  122.3